Computed bond lengths and angles (isolated molecules, atoms numbered as in the SMILES, hydrogens last)

COC(N)(C[SiH3])OC

bond,length (Å)
C1-O2,1.416
O2-C3,1.402
C3-N4,1.439
C3-C5,1.520
C5-Si6,1.880
C3-O7,1.421
O7-C8,1.417
C1-H9,1.091
C1-H10,1.091
C1-H11,1.085
N4-H12,1.012
N4-H13,1.013
C5-H14,1.090
C5-H15,1.092
Si6-H16,1.476
Si6-H17,1.471
Si6-H18,1.479
C8-H19,1.090
C8-H20,1.086
C8-H21,1.092

angle,value (degrees)
C1-O2-C3,114.8
O2-C3-N4,111.3
O2-C3-C5,105.6
O2-C3-O7,109.9
N4-C3-C5,110.2
N4-C3-O7,106.8
C5-C3-O7,113.1
C3-C5-Si6,113.6
C3-O7-C8,115.2

C[C@H](N)CCC(C)(C)c1nncnc1S(C)(=O)=O

bond,length (Å)
C1-C2,1.523
C2-N3,1.469
C2-C4,1.525
C4-C5,1.536
C5-C6,1.546
C6-C7,1.533
C6-C8,1.532
C6-C9,1.521
C9:N10,1.333
N10:N11,1.334
N11:C12,1.318
C12:N13,1.337
N13:C14,1.314
C14-S15,1.813
S15-C16,1.763
S15=O17,1.432
S15=O18,1.432
C14:C9,1.421
C1-H19,1.090
C1-H20,1.090
C1-H21,1.092
C2-H22,1.093
N3-H23,1.013
N3-H24,1.016
C4-H25,1.094
C4-H26,1.091
C5-H27,1.092
C5-H28,1.089
C7-H29,1.084
C7-H30,1.090
C7-H31,1.090
C8-H32,1.090
C8-H33,1.090
C8-H34,1.085
C12-H35,1.080
C16-H36,1.089
C16-H37,1.082
C16-H38,1.085

angle,value (degrees)
C1-C2-N3,113.0
C1-C2-C4,111.0
N3-C2-C4,108.9
C2-C4-C5,113.6
C4-C5-C6,116.0
C5-C6-C7,109.2
C5-C6-C8,109.7
C5-C6-C9,108.5
C7-C6-C8,107.1
C7-C6-C9,112.3
C8-C6-C9,110.0
C6-C9-N10,114.7
C6-C9-C14,128.0
N10-C9-C14,117.2

O=C(O)Cc1cccnc1CCO

bond,length (Å)
O1=C2,1.201
C2-O3,1.349
C2-C4,1.510
C4-C5,1.499
C5:C6,1.387
C6:C7,1.389
C7:C8,1.384
C8:N9,1.337
N9:C10,1.337
C10-C11,1.508
C11-C12,1.520
C12-O13,1.412
C10:C5,1.404
O3-H14,0.965
C4-H15,1.091
C4-H16,1.091
C6-H17,1.083
C7-H18,1.080
C8-H19,1.082
C11-H20,1.093
C11-H21,1.094
C12-H22,1.094
C12-H23,1.088
O13-H24,0.965

angle,value (degrees)
O1-C2-O3,123.0
O1-C2-C4,126.3
O3-C2-C4,110.7
C2-C4-C5,113.4
C4-C5-C6,120.4
C4-C5-C10,121.3
C6-C5-C10,118.2
C5-C6-C7,119.8
C6-C7-C8,117.9
C7-C8-N9,123.2
C8-N9-C10,118.9
N9-C10-C11,117.1
N9-C10-C5,122.0
C11-C10-C5,120.9

C#C/C(=N/c1cc(C#C)cc(CC)c1)c1ccncn1

bond,length (Å)
C1#C2,1.206
C2-C3,1.434
C3=N4,1.281
N4-C5,1.411
C5:C6,1.392
C6:C7,1.395
C7-C8,1.431
C8#C9,1.207
C7:C10,1.400
C10:C11,1.391
C11-C12,1.504
C12-C13,1.529
C11:C14,1.393
C3-C15,1.501
C15:C16,1.390
C16:C17,1.386
C17:N18,1.336
N18:C19,1.332
C19:N20,1.333
C14:C5,1.394
N20:C15,1.334
C1-H21,1.062
C6-H22,1.080
C9-H23,1.062
C10-H24,1.082
C12-H25,1.090
C12-H26,1.091
C13-H27,1.090
C13-H28,1.089
C13-H29,1.090
C14-H30,1.083
C16-H31,1.080
C17-H32,1.082
C19-H33,1.082

angle,value (degrees)
C1-C2-C3,177.0
C2-C3-N4,119.2
C2-C3-C15,115.3
N4-C3-C15,125.5
C3-N4-C5,119.6
N4-C5-C6,118.2
N4-C5-C14,121.5
C6-C5-C14,120.1
C5-C6-C7,119.5
C6-C7-C8,120.0
C6-C7-C10,119.9
C8-C7-C10,120.1
C7-C8-C9,179.8
C7-C10-C11,120.7

ONc1ccc2nnoc2c1C[C@H](O)C(F)(F)F

bond,length (Å)
O1-N2,1.418
N2-C3,1.407
C3:C4,1.413
C4:C5,1.381
C5:C6,1.391
C6:N7,1.385
N7:N8,1.239
N8:O9,1.489
O9:C10,1.335
C10:C11,1.390
C11-C12,1.502
C12-C13,1.520
C13-O14,1.412
C13-C15,1.521
C15-F16,1.342
C15-F17,1.334
C15-F18,1.331
C11:C3,1.400
C10:C6,1.387
O1-H19,0.960
N2-H20,1.014
C4-H21,1.077
C5-H22,1.079
C12-H23,1.090
C12-H24,1.090
C13-H25,1.093
O14-H26,0.960

angle,value (degrees)
O1-N2-C3,112.6
N2-C3-C4,120.9
N2-C3-C11,116.9
C4-C3-C11,122.1
C3-C4-C5,121.4
C4-C5-C6,116.9
C5-C6-N7,132.0
C5-C6-C10,121.3
N7-C6-C10,106.7
C6-N7-N8,111.0
N7-N8-O9,108.8
N8-O9-C10,104.4
O9-C10-C11,127.4
O9-C10-C6,109.1